## Calculated bond strengths of Cc1cc(Cl)oc1C(C)(C)C (isolated molecules, 298.15 K, from a machine-learned potential, ±2 kJ/mol)

bond,radicals formed,bond dissociation enthalpy (kJ/mol)
C-H,Cc1[c]c(Cl)oc1C(C)(C)C + [H] (hydrogen atom),504.6
C-C,Cc1[c]oc(Cl)c1 + C[C](C)C (tert-butyl radical),449.8
C-C,[CH3] (methyl radical) + CC(C)(C)c1[c]cc(Cl)o1,448.7
C-H,[CH2]C(C)(C)c1oc(Cl)cc1C + [H] (hydrogen atom),428.0
C-Cl,Cc1c[c]oc1C(C)(C)C + [Cl] (chlorine atom),421.4
C-H,[CH2]c1cc(Cl)oc1C(C)(C)C + [H] (hydrogen atom),374.6
C-C,C[C](C)c1oc(Cl)cc1C + [CH3] (methyl radical),299.8